## Conformers (calculated, isolated molecules, atoms numbered as in the SMILES, hydrogens last, ±0.1 kcal/mol)

### FC/N=C\CC1CC1

{"conformer": "1", "shape": "F1-C2-N3-C4 -1°; N3-C4-C5-C6 179°; C4-C5-C6-C7 -152°", "energy_above_the_lowest_kcal_per_mol": 0.00}
{"conformer": "2", "shape": "F1-C2-N3-C4 -179°; N3-C4-C5-C6 -177°; C4-C5-C6-C7 -82°", "energy_above_the_lowest_kcal_per_mol": 0.53}
{"conformer": "3", "shape": "F1-C2-N3-C4 4°; N3-C4-C5-C6 -96°; C4-C5-C6-C7 -30°", "energy_above_the_lowest_kcal_per_mol": 1.45}
{"conformer": "4", "shape": "F1-C2-N3-C4 177°; N3-C4-C5-C6 -98°; C4-C5-C6-C7 -39°", "energy_above_the_lowest_kcal_per_mol": 1.56}

### O=C(Nc1cnnc2c1CCCO2)n1ncnn1

{"conformer": "1", "shape": "O1-C2-N3-C4 1°; C2-N3-C4-C5 0°; O1-C2-N14-N15 0°; hydrogen bond N3-H···N18 2.12 Å", "energy_above_the_lowest_kcal_per_mol": 0.00}
{"conformer": "2", "shape": "O1-C2-N3-C4 0°; C2-N3-C4-C5 0°; O1-C2-N14-N15 -180°; hydrogen bond N3-H···N15 2.12 Å", "energy_above_the_lowest_kcal_per_mol": 0.47}
{"conformer": "3", "shape": "O1-C2-N3-C4 -6°; C2-N3-C4-C5 -127°; O1-C2-N14-N15 176°", "energy_above_the_lowest_kcal_per_mol": 0.51}
{"conformer": "4", "shape": "O1-C2-N3-C4 -9°; C2-N3-C4-C5 -118°; O1-C2-N14-N15 174°", "energy_above_the_lowest_kcal_per_mol": 1.96}